Computed conformers of CC(=O)OC[C@@H](CO)c1ccc(F)cc1 (gas phase, atoms numbered as in the SMILES, hydrogens last, ±0.1 kcal/mol)

conformer: shape | energy above the lowest (kcal/mol)
1: C1-C2-O4-C5 178°; C2-O4-C5-C6 97°; O4-C5-C6-C7 -64°; C5-C6-C7-O8 -59°; C6-C7-O8-H24 79°; hydrogen bond O8-H···O3 1.96 Å | 0.00
2: C1-C2-O4-C5 -179°; C2-O4-C5-C6 79°; O4-C5-C6-C7 45°; C5-C6-C7-O8 45°; C6-C7-O8-H24 -76° | 2.25
3: C1-C2-O4-C5 -178°; C2-O4-C5-C6 122°; O4-C5-C6-C7 176°; C5-C6-C7-O8 64°; C6-C7-O8-H24 64° | 2.34
4: C1-C2-O4-C5 -176°; C2-O4-C5-C6 113°; O4-C5-C6-C7 178°; C5-C6-C7-O8 -59°; C6-C7-O8-H24 -179° | 2.73
5: C1-C2-O4-C5 178°; C2-O4-C5-C6 -77°; O4-C5-C6-C7 178°; C5-C6-C7-O8 56°; C6-C7-O8-H24 178° | 2.82